Calculated conformers (isolated molecules, atoms numbered as in the SMILES, hydrogens last, machine-learned potential, ±0.4 kJ/mol):

**CSCC#CCN**

conformer: shape | energy above the lowest (kJ/mol)
1: C1-S2-C3-C4 62°; C5-C6-N7-H15 -58° | 0.00
2: C1-S2-C3-C4 -59°; C5-C6-N7-H15 -175° | 4.40
3: C1-S2-C3-C4 -180°; C5-C6-N7-H15 -58° | 4.53
4: C1-S2-C3-C4 -61°; C5-C6-N7-H15 175° | 5.80
5: C1-S2-C3-C4 61°; C5-C6-N7-H15 -56° | 6.26

**CCc1cc(SC)cc(C2CC2)c1**

1: C1-C2-C3-C4 -89°; C4-C5-S6-C7 -59°; C8-C9-C10-C11 -34° | 0.00
2: C1-C2-C3-C4 96°; C4-C5-S6-C7 -178°; C8-C9-C10-C11 -113° | 0.30
3: C1-C2-C3-C4 90°; C4-C5-S6-C7 -1°; C8-C9-C10-C11 -124° | 0.44
4: C1-C2-C3-C4 89°; C4-C5-S6-C7 126°; C8-C9-C10-C11 54° | 4.26
5: C1-C2-C3-C4 91°; C4-C5-S6-C7 59°; C8-C9-C10-C11 -126° | 4.54

**C#CC/C(=N/O)[N+](=O)[O-]**

1: C2-C3-C4-N5 126°; C4-N5-O6-H13 -180°; C3-C4-N7-O8 -66° | 0.00
2: C2-C3-C4-N5 0°; C4-N5-O6-H13 -180°; C3-C4-N7-O8 89° | 3.68

**CN(C)c1ccccc1/C=N/O**

1: C1-N2-C4-C5 20°; C8-C9-C10-N11 24°; C10-N11-O12-H24 -179° | 0.00
2: C1-N2-C4-C5 -115°; C8-C9-C10-N11 -176°; C10-N11-O12-H24 -180° | 12.57

**CCC1=CCC[C@@H]1[Si](C)(C)C**

1: C1-C2-C3-C4 1°; C6-C7-Si8-C9 70° | 0.00
2: C1-C2-C3-C4 -128°; C6-C7-Si8-C9 179° | 1.08

**CC(=O)OCOC(=O)/C=C\c1ccco1**

1: C1-C2-O4-C5 177°; C2-O4-C5-O6 -81°; O4-C5-O6-C7 -81°; C5-O6-C7-O8 -3°; O6-C7-C9-C10 -176° | 0.00
2: C1-C2-O4-C5 179°; C2-O4-C5-O6 -177°; O4-C5-O6-C7 82°; C5-O6-C7-O8 2°; O6-C7-C9-C10 -179° | 3.56
3: C1-C2-O4-C5 178°; C2-O4-C5-O6 -83°; O4-C5-O6-C7 -175°; C5-O6-C7-O8 1°; O6-C7-C9-C10 -178° | 4.11
4: C1-C2-O4-C5 -173°; C2-O4-C5-O6 82°; O4-C5-O6-C7 74°; C5-O6-C7-O8 9°; O6-C7-C9-C10 33° | 9.89
5: C1-C2-O4-C5 177°; C2-O4-C5-O6 -180°; O4-C5-O6-C7 83°; C5-O6-C7-O8 -6°; O6-C7-C9-C10 -55° | 20.39